Electron affinities of radicals, computed (gas phase, 298.15 K, ±0.02 eV):

radical: anion | electron affinity (eV)
- CC(=O)Oc1cccc2ccc([NH])cc12: CC(=O)Oc1cccc2ccc([NH-])cc12 | 2.055
- [CH2]C(=O)Oc1cccc2ccc(N)cc12: [CH2-]C(=O)Oc1cccc2ccc(N)cc12 | 2.172
- [CH2]C(=O)NCOCS(C)(=O)=O: [CH2-]C(=O)NCOCS(C)(=O)=O | 2.288
- CC(=O)NCO[CH]S(C)(=O)=O: CC(=O)NCO[CH-]S(C)(=O)=O | 2.290
- CC(C)(C)c1c([O])cccc1C(N)=O: CC(C)(C)c1c([O-])cccc1C(N)=O | 2.569
- [CH2]S(=O)(=O)COCNC(C)=O: [CH2-]S(=O)(=O)COCNC(C)=O | 2.750
- CC(C)(C)c1c(O)cccc1C([NH])=O: CC(C)(C)c1c(O)cccc1C([NH-])=O | 3.122
- CC(=O)[N]COCS(C)(=O)=O: CC(=O)[N-]COCS(C)(=O)=O | 3.508